Isomers of C9H10O2S, computed (gas phase, 298.15 K, from a machine-learned potential, ±0.9 kJ/mol)

| isomer | ΔH relative to the lowest isomer listed (kJ/mol) |
| --- | --- |
| CS(=O)(=O)/C=C\c1ccccc1 | 19 |
| CS(=O)(=O)/C=C/c1ccccc1 | 0 |